Calculated positions (Å) and forces (kcal/mol/Å, ±0.2), distorted molecules. Atoms in the order of the SMILES, hydrogens last

C=CC/C=C\OCC(F)F

Energy above the relaxed shape: 30.2 kcal/mol

| atom | x (Å) | y (Å) | z (Å) | Fx (kcal/mol/Å) | Fy (kcal/mol/Å) | Fz (kcal/mol/Å) |
| --- | --- | --- | --- | --- | --- | --- |
| C1 | 0.190 | 2.186 | -0.719 | 76.8 | 52.5 | -57.8 |
| C2 | 0.837 | 1.569 | -1.758 | -144.8 | -75.1 | 113.4 |
| C3 | 0.432 | 0.142 | -2.095 | -7.0 | -6.5 | -4.6 |
| C4 | -0.830 | -0.413 | -1.484 | -7.4 | 55.9 | -48.6 |
| C5 | -0.845 | -1.015 | -0.339 | -66.5 | -40.4 | 34.7 |
| O6 | 0.257 | -1.442 | 0.284 | 16.6 | -2.6 | 48.3 |
| C7 | 0.078 | -1.603 | 1.714 | -33.5 | -79.1 | -51.7 |
| C8 | 0.151 | -0.382 | 2.429 | -9.8 | 115.0 | -44.7 |
| F9 | -0.980 | 0.507 | 2.151 | 33.5 | -40.3 | 8.1 |
| F10 | 0.219 | -0.534 | 3.690 | -11.0 | -20.8 | 83.0 |
| H11 | -0.662 | 1.887 | -0.192 | -18.6 | -18.1 | 13.4 |
| H12 | 0.607 | 3.215 | -0.541 | -18.8 | -22.2 | 5.8 |
| H13 | 1.572 | 1.944 | -2.265 | 95.6 | 54.8 | -59.7 |
| H14 | 1.204 | -0.566 | -1.853 | 17.6 | -1.5 | 6.0 |
| H15 | 0.328 | 0.043 | -3.151 | -0.7 | 1.5 | -24.1 |
| H16 | -1.796 | -0.148 | -1.959 | 16.6 | -7.3 | 10.4 |
| H17 | -1.824 | -1.369 | 0.114 | 29.1 | 11.5 | -10.9 |
| H18 | 0.889 | -2.263 | 2.006 | 1.1 | 2.4 | 5.7 |
| H19 | -0.903 | -2.126 | 1.962 | 23.7 | 11.9 | -10.9 |
| H20 | 1.004 | 0.211 | 2.156 | 7.5 | 8.7 | -15.8 |

C#Cc1cc(N)on1

Energy above the relaxed shape: 25.2 kcal/mol

| atom | x (Å) | y (Å) | z (Å) | Fx (kcal/mol/Å) | Fy (kcal/mol/Å) | Fz (kcal/mol/Å) |
| --- | --- | --- | --- | --- | --- | --- |
| C1 | -3.156 | -0.083 | 1.468 | 116.2 | 20.4 | -62.2 |
| C2 | -2.056 | 0.125 | 0.878 | -111.7 | -27.9 | 61.8 |
| C3 | -0.795 | 0.294 | 0.265 | -27.3 | 58.9 | -13.3 |
| C4 | 0.218 | -0.606 | 0.151 | 69.2 | -17.0 | -1.2 |
| C5 | 1.274 | 0.171 | -0.485 | -96.2 | -122.5 | 51.6 |
| N6 | 2.438 | -0.196 | -0.930 | 103.7 | -6.7 | -62.6 |
| O7 | 0.835 | 1.282 | -0.773 | -42.5 | 127.3 | -25.0 |
| N8 | -0.596 | 1.531 | -0.287 | 43.0 | -54.3 | 6.5 |
| H9 | -4.056 | -0.297 | 1.953 | -15.2 | -1.3 | 7.4 |
| H10 | 0.291 | -1.621 | 0.565 | -2.6 | 18.3 | -8.0 |
| H11 | 2.835 | 0.429 | -1.675 | -13.3 | -19.7 | 30.8 |
| H12 | 2.769 | -1.166 | -1.066 | -23.2 | 24.3 | 14.4 |

C=C[C@H](Cl)OC/C=C\OC(F)(F)F

Energy above the relaxed shape: 254.9 kcal/mol

| atom | x (Å) | y (Å) | z (Å) | Fx (kcal/mol/Å) | Fy (kcal/mol/Å) | Fz (kcal/mol/Å) |
| --- | --- | --- | --- | --- | --- | --- |
| C1 | -3.033 | 0.664 | -1.468 | -141.8 | 16.4 | -74.1 |
| C2 | -1.883 | 0.983 | -1.865 | 179.6 | 58.7 | -49.9 |
| C3 | -0.503 | 0.930 | -1.165 | -69.9 | -105.3 | 95.8 |
| Cl4 | -0.062 | 2.515 | -0.385 | 8.5 | -19.0 | -25.8 |
| O5 | 0.450 | 0.113 | -1.879 | -354.1 | 181.8 | -208.6 |
| C6 | 1.395 | -0.208 | -1.277 | 101.8 | -200.8 | 217.9 |
| C7 | 1.004 | -1.415 | -0.329 | 21.8 | 13.2 | 99.8 |
| C8 | 1.045 | -1.272 | 1.115 | -11.2 | -121.7 | -142.1 |
| O9 | 1.598 | -0.184 | 1.675 | -30.4 | -48.5 | 26.5 |
| C10 | 1.085 | -0.297 | 3.093 | 142.3 | 439.8 | -319.2 |
| F11 | -0.025 | -0.216 | 3.059 | -427.5 | -13.6 | 1.8 |
| F12 | 1.582 | -1.086 | 3.605 | 255.0 | -439.1 | 291.7 |
| F13 | 1.503 | 0.906 | 3.451 | 41.0 | 63.0 | 53.3 |
| H14 | -3.462 | 0.272 | -0.598 | 2.2 | -13.2 | 27.4 |
| H15 | -3.832 | 0.968 | -2.365 | 37.5 | -24.7 | 63.1 |
| H16 | -1.605 | 1.491 | -2.813 | -31.1 | -11.6 | 2.8 |
| H17 | -0.834 | 0.196 | -0.135 | 33.9 | 49.0 | -58.5 |
| H18 | 1.797 | 0.478 | -0.783 | 94.3 | 130.7 | 103.1 |
| H19 | 2.000 | -0.696 | -1.808 | 127.5 | -71.0 | -110.4 |
| H20 | 0.858 | -2.400 | -0.846 | -7.4 | 24.4 | 21.4 |
| H21 | 0.719 | -2.441 | 1.653 | 28.0 | 91.4 | -16.0 |

FC1=NNCC1

Energy above the relaxed shape: 3.4 kcal/mol

| atom | x (Å) | y (Å) | z (Å) | Fx (kcal/mol/Å) | Fy (kcal/mol/Å) | Fz (kcal/mol/Å) |
| --- | --- | --- | --- | --- | --- | --- |
| F1 | -0.086 | 0.121 | -2.569 | 5.0 | 3.1 | -7.8 |
| C2 | -0.228 | -0.011 | -1.267 | 16.2 | 19.5 | 2.6 |
| N3 | -1.204 | -0.605 | -0.785 | -36.8 | -31.2 | 15.3 |
| N4 | -1.169 | -0.495 | 0.622 | 31.8 | 64.9 | -26.7 |
| C5 | 0.250 | -0.095 | 0.974 | -33.5 | -1.9 | -1.0 |
| C6 | 0.653 | 0.668 | -0.278 | 20.7 | -3.6 | 4.9 |
| H7 | -1.465 | -1.328 | 1.004 | -13.5 | -47.8 | 20.7 |
| H8 | 0.832 | -0.990 | 1.051 | 13.9 | -11.5 | 5.3 |
| H9 | 0.261 | 0.472 | 1.911 | 1.8 | -3.0 | -8.1 |
| H10 | 0.430 | 1.718 | -0.188 | -4.8 | 10.5 | -3.3 |
| H11 | 1.714 | 0.562 | -0.493 | -0.8 | 1.0 | -2.1 |

CCc1cccnc1CF

Energy above the relaxed shape: 233.6 kcal/mol

| atom | x (Å) | y (Å) | z (Å) | Fx (kcal/mol/Å) | Fy (kcal/mol/Å) | Fz (kcal/mol/Å) |
| --- | --- | --- | --- | --- | --- | --- |
| C1 | 2.387 | -0.331 | 0.408 | -212.1 | 195.6 | 135.0 |
| C2 | 1.274 | -0.911 | -0.206 | 41.6 | 35.6 | -192.7 |
| C3 | 0.133 | -0.142 | -0.506 | -215.6 | 98.2 | 50.2 |
| C4 | -0.132 | 1.101 | -1.367 | 470.6 | -345.4 | 11.6 |
| C5 | -0.962 | 1.886 | -1.395 | -406.3 | 336.8 | 27.7 |
| C6 | -2.066 | 1.675 | -0.389 | -106.7 | -47.7 | -22.8 |
| N7 | -2.358 | 0.466 | 0.279 | 106.8 | 25.3 | -11.5 |
| C8 | -1.205 | -0.387 | 0.389 | 74.5 | 65.5 | -114.9 |
| C9 | -1.130 | -1.585 | 1.208 | -147.9 | 247.5 | 174.1 |
| F10 | -0.294 | -1.327 | 2.240 | 45.2 | -26.3 | 9.4 |
| H11 | 3.133 | -0.791 | 0.524 | 241.5 | -157.6 | 29.1 |
| H12 | 2.585 | 0.701 | 0.342 | 5.9 | 28.5 | -40.0 |
| H13 | 1.990 | -0.042 | 1.618 | 22.8 | -33.4 | -58.1 |
| H14 | 0.959 | -1.794 | 0.085 | -20.0 | -102.3 | 40.9 |
| H15 | 1.695 | -1.109 | -1.455 | -21.7 | -0.8 | 67.6 |
| H16 | 0.907 | 1.310 | -1.872 | -45.3 | -9.0 | -1.2 |
| H17 | -1.142 | 2.857 | -2.084 | 21.3 | -56.1 | 39.8 |
| H18 | -3.175 | 2.203 | -0.436 | 77.5 | -12.0 | -2.3 |
| H19 | -1.191 | -2.360 | 0.731 | 16.9 | -209.6 | -101.9 |
| H20 | -2.225 | -1.391 | 1.814 | 50.8 | -32.9 | -40.2 |

CS(=O)(=O)c1ccc(N)s1

Energy above the relaxed shape: 60.2 kcal/mol

| atom | x (Å) | y (Å) | z (Å) | Fx (kcal/mol/Å) | Fy (kcal/mol/Å) | Fz (kcal/mol/Å) |
| --- | --- | --- | --- | --- | --- | --- |
| C1 | -0.405 | -2.803 | 0.280 | -5.2 | 42.1 | -36.3 |
| S2 | -1.624 | -1.448 | 0.061 | 205.9 | -57.9 | 17.4 |
| O3 | -2.272 | -1.586 | -1.093 | -100.2 | -21.8 | -178.1 |
| O4 | -2.224 | -1.390 | 1.241 | -122.5 | 16.4 | 198.9 |
| C5 | -0.580 | -0.170 | -0.025 | 49.1 | 96.8 | 80.4 |
| C6 | -0.107 | 0.676 | 1.079 | -27.9 | -9.2 | -9.4 |
| C7 | 0.718 | 1.788 | 0.649 | 10.1 | -26.6 | 54.9 |
| C8 | 1.086 | 1.680 | -0.649 | -90.7 | -66.0 | -30.5 |
| N9 | 1.774 | 2.439 | -1.467 | 97.6 | 118.6 | 68.6 |
| S10 | 0.083 | 0.331 | -1.476 | 43.9 | 41.0 | -4.6 |
| H11 | 0.168 | -2.653 | 1.173 | 2.1 | 3.1 | 8.7 |
| H12 | 0.215 | -2.774 | -0.610 | 6.8 | -3.0 | 1.1 |
| H13 | -0.949 | -3.693 | 0.274 | -19.8 | -35.1 | 4.9 |
| H14 | -0.397 | 0.664 | 2.201 | 4.4 | -13.8 | -53.0 |
| H15 | 1.165 | 2.457 | 1.456 | -14.3 | -16.1 | -36.1 |
| H16 | 1.538 | 2.728 | -2.366 | -21.0 | -1.8 | -32.7 |
| H17 | 2.100 | 3.354 | -0.861 | -18.3 | -66.8 | -54.5 |